**Bonds broken and formed, calculated (isolated molecules, 298.15 K, bond dissociation enthalpies in kcal/mol, from a machine-learned potential, ±0.5 kcal/mol)**

CN(C)C=CCc1ccccc1 + chlorine, ClCl → chloromethylbenzene, ClCc1ccccc1 + CN(C)C=CCl: ΔH -19.2 kcal/mol
  broken: C-C in CN(C)C=CCc1ccccc1 89.2, Cl-Cl in chlorine, ClCl 57.8
  formed: C-Cl in chloromethylbenzene, ClCc1ccccc1 71.6, C-Cl in CN(C)C=CCl 94.6

CC(C)CCC(C)C + hydrogen fluoride, F → CC(C)CCF + propane, CCC: ΔH 12.4 kcal/mol
  broken: C-C in CC(C)CCC(C)C 87.0, F-H in hydrogen fluoride, F 136.3
  formed: C-F in CC(C)CCF 112.5, C-H in propane, CCC 98.4